**Heart of single atoms of C, C20, calculated**

Start (Å):
C (0.07, 1.15, -0.10); C (0.44, 2.07, 0.01); C (1.45, 2.59, 0.10); C (2.55, 2.59, 0.03); C (3.35, 1.79, -0.05); C (3.57, 0.82, 0.02); C (3.34, -0.18, 0.02); C (2.61, -1.02, 0.03); C (1.76, -1.73, -0.03); C (0.86, -2.53, -0.01); C (0.20, -3.43, -0.06); C (-0.97, -2.65, 0.03); C (-1.84, -1.79, 0.02); C (-2.45, -1.06, -0.00); C (-3.23, -0.23, 0.03); C (-3.68, 0.82, 0.00); C (-3.35, 1.90, -0.01); C (-2.61, 2.54, 0.04); C (-1.37, 2.63, 0.02); C (-0.56, 2.15, 0.01)

Relaxed: C20
Energy released: 6644 kJ/mol, ±2%

* * *

**Spring of single atoms of C and O, C12O13**

Start (Å):
O (2.05, -0.10, -0.02); C (1.62, 1.15, 0.33); O (0.56, 1.84, 0.51); C (-0.73, 1.96, 0.94); O (-1.66, 1.00, 1.07); C (-1.89, -0.13, 1.36); O (-1.41, -1.41, 1.61); C (-0.37, -1.94, 1.92); O (0.91, -1.64, 2.08); C (1.81, -0.92, 2.45); O (1.97, 0.39, 2.74); C (1.42, 1.39, 2.92); O (0.23, 1.94, 3.31); C (-1.11, 1.61, 3.47); O (-1.87, 0.72, 3.83); C (-1.98, -0.53, 3.98); O (-1.19, -1.52, 4.36); C (-0.02, -1.98, 4.59); O (1.11, -1.59, 4.94); C (1.96, -0.58, 5.17); O (1.82, 0.67, 5.32); C (1.04, 1.68, 5.56); O (-0.23, 1.91, 6.01); C (-1.43, 1.53, 6.25); O (-1.92, 0.47, 6.37)

Relaxed: CO2 and 11 CO
Energy released: 43.2 eV, ±2%

* * *

**Star of single atoms of Cl, Na and O, Na6Cl6O9**

Start (Å):
O 0.08 7.11 -0.01
O -0.65 5.04 -0.00
Cl -1.22 3.25 0.03
O -1.94 1.13 0.08
Cl -2.41 -0.55 -0.02
O -3.15 -2.47 0.09
O -3.79 -4.48 0.03
Cl -1.77 -4.16 0.02
O -0.25 -2.74 -0.03
Na 1.42 -1.64 0.07
O 3.09 -0.46 -0.04
O 4.73 0.70 0.00
O 6.37 1.80 0.01
Na 3.03 2.02 0.05
Na 1.00 2.17 -0.07
Cl -3.06 2.24 0.01
Cl -5.04 2.20 -0.07
Na -4.83 0.73 -0.03
Na 1.89 -4.06 0.01
Na 3.43 -5.33 0.00
Cl 3.16 -2.65 -0.07

Relaxed: Na6Cl6O9
Energy released: 3797 kJ/mol, ±2%

Relaxed positions (Å):
O 2.29 3.51 1.68
O 1.07 4.03 0.01
Cl 0.98 5.68 -0.06
O -3.07 2.93 -0.18
Cl -4.00 -0.34 0.58
O -2.56 -0.81 1.05
O -0.56 -5.61 0.26
Cl -1.29 -4.24 0.28
O -0.22 -3.16 -0.20
Na -0.66 -0.95 -0.23
O 0.40 0.96 -0.42
O 5.85 1.03 -0.26
O 4.93 1.81 -0.26
Na 2.21 2.19 -0.17
Na -0.88 2.85 -0.13
Cl -3.18 4.62 0.03
Cl -6.45 0.52 -0.21
Na -5.24 2.69 -0.20
Na 1.42 -4.78 -0.39
Na 5.21 -7.53 -0.46
Cl 3.85 -5.55 -0.67

Heated to 2200 K, 1.5 ps at each temperature: Na6Cl5O4, 2 O2 (oxygen) and ClO